## Calculated conformers of CP(C)C[Si](C)(C)c1cc(C(F)(F)F)cc(CO)n1 (isolated molecules, atoms numbered as in the SMILES, hydrogens last, ±0.1 kcal/mol)

conformer	shape	ΔE (kcal/mol)
1	C1-P2-C4-Si5 -80°; P2-C4-Si5-C6 -178°; C4-Si5-C8-C9 -121°; C9-C10-C11-F12 176°; C15-C16-C17-O18 175°; hydrogen bond O18-H···N19 1.98 Å	0.00
2	C1-P2-C4-Si5 -81°; P2-C4-Si5-C6 -180°; C4-Si5-C8-C9 -118°; C9-C10-C11-F12 -51°; C15-C16-C17-O18 179°; hydrogen bond O18-H···N19 1.97 Å	0.00
3	C1-P2-C4-Si5 -175°; P2-C4-Si5-C6 60°; C4-Si5-C8-C9 111°; C9-C10-C11-F12 154°; C15-C16-C17-O18 -177°; hydrogen bond O18-H···N19 1.98 Å	0.11
4	C1-P2-C4-Si5 -172°; P2-C4-Si5-C6 -60°; C4-Si5-C8-C9 120°; C9-C10-C11-F12 62°; C15-C16-C17-O18 178°; hydrogen bond O18-H···N19 1.97 Å	1.02
5	C1-P2-C4-Si5 -87°; P2-C4-Si5-C6 -67°; C4-Si5-C8-C9 -1°; C9-C10-C11-F12 81°; C15-C16-C17-O18 -180°; hydrogen bond O18-H···N19 1.98 Å	1.24